Enthalpies of isomers, calculated (isolated molecules, 298.15 K)

C5H11N3OS (±0.5 kcal/mol):

isomer: relative enthalpy (kcal/mol)
- NC[C@H]1CCN(C(N)=O)S1: 0.0
- NN[C@]1(C(N)=O)CCCS1: 12.9
- CC(=O)NC(=S)NN(C)C: 19.8

C2H2ClN3 (±0.3 kcal/mol):

- Clc1nc[nH]n1: 0.0
- Clc1ncn[nH]1: 0.3
- Clc1nnc[nH]1: 6.5
- Clc1cn[nH]n1: 13.9
- Clc1cnn[nH]1: 19.0
- [N-]=[N+]=N/C=C\Cl: 45.1

C8H12O2 (±0.2 kcal/mol):

- COC(=O)/C=C\[C@H]1C[C@@H]1C: 0.0
- COC(=O)/C=C/[C@H]1C[C@@H]1C: 0.2
- COC(=O)/C=C/[C@H]1C[C@H]1C: 1.0
- COC(=O)/C=C\[C@H]1C[C@H]1C: 1.4

C9H10O3S (±0.6 kcal/mol):

- CC(=O)O/C=C(\O)Cc1cccs1: 0.0
- CS(=O)(=O)[C@H](C=O)c1ccccc1: 4.9
- COCC(=O)/C=C(\O)c1cccs1: 8.9
- COCC(=O)C(=O)Cc1cccs1: 19.8

C15H16N2O2 (±0.8 kcal/mol):

- O=C(Oc1ccccc1)[C@H]1CCCCc2nc[nH]c21: 0.0
- O=Cc1ccc([C@H](CCCO)c2ccncn2)cc1: 18.2
- CO[C@H]1CCC[C@@H]1C(=O)c1ccc2ccnnc2c1: 41.1
- C#C[C@]1(NC(=O)C/N=C/c2ccccc2)CCOC1: 62.9

C5H9NO2S (±0.19 kcal/mol):

- COC(=O)[C@H]1C[N@]1SC: 0.0
- COC(=O)[C@H]1C[N@@]1SC: 0.0

C10H16O2S (±0.2 kcal/mol):

- CS(=O)(=O)[C@H]1CCC=C[C@@H]1C1CC1: 0.0
- CS(=O)(=O)[C@H]1CCC=C[C@H]1C1CC1: 0.3

C6H10O3 (±0.4 kcal/mol):

- C[C@H]1C[C@H](C(=O)O)CO1: 0.0
- C[C@H]1CO[C@H](C(=O)O)C1: 1.6
- CC(=O)O[C@H]1CCOC1: 10.0
- COC(=O)[C@H]1CCOC1: 14.7
- CC(=O)[C@H]1C[C@@H](O)CO1: 18.9
- O=C[C@H]1CO[C@@H](CO)C1: 25.6
- O=C[C@H]1C[C@@H](CO)CO1: 28.6
- CO[C@H]1CO[C@@H](C=O)C1: 36.4